Computed binding of pairs of molecules (isolated molecules, best geometry found, against the relaxed molecules far apart, ±0.4 kJ/mol):

{"pair": "CC#C/C=C/P with trimethylamine (CN(C)C)", "binding_energy_kj_per_mol": 19}
{"pair": "C/C(Br)=C/C#N with tetrahydrofuran (C1CCOC1)", "binding_energy_kj_per_mol": 26}
{"pair": "CCC/N=C/[SiH3] with methanol (CO)", "binding_energy_kj_per_mol": 34}
{"pair": "hydrogen chloride (Cl) with urea (NC(N)=O)", "binding_energy_kj_per_mol": 39}

23
C/C(Br)=C/C#N and C1CCOC1, binding energy 26 kJ/mol
C 1.512 -3.808 -0.111
C 0.432 -3.046 -0.796
Br -0.590 -4.043 -2.025
C 0.172 -1.750 -0.587
C -0.863 -1.028 -1.250
N -1.689 -0.394 -1.758
H 2.046 -3.160 0.581
H 2.212 -4.207 -0.843
H 1.091 -4.650 0.436
H 0.758 -1.177 0.121
C -1.110 2.645 1.059
C -0.615 2.684 -0.385
C 0.712 1.947 -0.275
O 0.564 1.007 0.798
C -0.664 1.258 1.490
H -2.185 2.782 1.149
H -0.609 3.406 1.657
H -1.297 2.134 -1.031
H -0.496 3.693 -0.773
H 0.969 1.401 -1.183
H 1.530 2.628 -0.031
H -1.403 0.505 1.200
H -0.474 1.173 2.559

23
CCC/N=C/[SiH3] and CO, binding energy 34 kJ/mol
C 0.215 0.111 -2.375
C 0.396 1.460 -1.695
C -0.694 1.749 -0.670
N -0.606 0.807 0.434
C -1.604 0.048 0.673
Si -1.591 -1.238 2.062
H 0.262 -0.702 -1.652
H 0.989 -0.059 -3.121
H -0.752 0.057 -2.877
H 1.365 1.504 -1.196
H 0.383 2.258 -2.439
H -0.553 2.749 -0.258
H -1.683 1.704 -1.144
H -2.505 0.143 0.048
H -0.789 -2.404 1.658
H -2.999 -1.666 2.203
H -1.131 -0.652 3.327
C 2.112 -1.236 1.073
O 1.372 -0.440 1.973
H 2.636 -1.991 1.654
H 1.467 -1.748 0.352
H 2.853 -0.651 0.522
H 0.858 0.197 1.448